Computed bond dissociation enthalpies (isolated molecules, 298.15 K, from a machine-learned potential, ±1.9 kJ/mol)

**COCCC(C)OC**

bond,radicals formed,bond dissociation enthalpy (kJ/mol)
C-H,[CH2]C(CCOC)OC + [H] (hydrogen atom),426.5
C-H,COC[CH]C(C)OC + [H] (hydrogen atom),423.4
C-H,[CH2]OCCC(C)OC + [H] (hydrogen atom),401.6
C-H,COCC[C](C)OC + [H] (hydrogen atom),399.8
C-H,CO[CH]CC(C)OC + [H] (hydrogen atom),399.7
C-H,[CH2]OC(C)CCOC + [H] (hydrogen atom),399.1
C-C,[CH2]OC + [CH2]C(C)OC,369.9
C-O,C[CH]CCOC + C[O] (methoxy radical),363.8
C-C,[CH2]COC + C[CH]OC,362.9
C-C,CO[CH]CCOC + [CH3] (methyl radical),362.6
C-O,C[O] (methoxy radical) + [CH2]CC(C)OC,362.0
C-O,[CH3] (methyl radical) + COC(C)CC[O],349.0
C-O,COCCC(C)[O] + [CH3] (methyl radical),348.8

**CNC1CCCC1N**

bond,radicals formed,bond dissociation enthalpy (kJ/mol)
N-H,CNC1CCCC1[NH] + [H] (hydrogen atom),418.1
C-H,CNC1[CH]CCC1N + [H] (hydrogen atom),408.2
C-H,CNC1CC[CH]C1N + [H] (hydrogen atom),404.8
C-H,CNC1C[CH]CC1N + [H] (hydrogen atom),402.4
N-H,C[N]C1CCCC1N + [H] (hydrogen atom),395.5
C-H,[CH2]NC1CCCC1N + [H] (hydrogen atom),384.7
C-H,CNC1CCC[C]1N + [H] (hydrogen atom),374.8
C-H,CN[C]1CCCC1N + [H] (hydrogen atom),372.1
C-N,CNC1[CH]CCC1 + [NH2] (amino radical),358.0
C-N,C[NH] + NC1[CH]CCC1,343.4
C-N,[CH3] (methyl radical) + [NH]C1CCCC1N,340.4

**CC(O)OS(C)(=O)=O**

bond,radicals formed,bond dissociation enthalpy (kJ/mol)
O-H,CC([O])OS(C)(=O)=O + [H] (hydrogen atom),448.9
C-H,[CH2]S(=O)(=O)OC(C)O + [H] (hydrogen atom),437.8
C-H,[CH2]C(O)OS(C)(=O)=O + [H] (hydrogen atom),436.0
C-O,C[CH]OS(C)(=O)=O + [OH] (hydroxyl radical),429.7
C-H,C[C](O)OS(C)(=O)=O + [H] (hydrogen atom),403.2
C-O,C[CH]O + CS([O])(=O)=O,392.1
C-C,[CH3] (methyl radical) + CS(=O)(=O)O[CH]O,391.1
O-S,CC([O])O + C[S](=O)=O,343.0
C-S,CC(O)O[S](=O)=O + [CH3] (methyl radical),329.4

**CC(C)(C)C=CS**

bond,radicals formed,bond dissociation enthalpy (kJ/mol)
C-H,CC(C)(C)[C]=CS + [H] (hydrogen atom),453.5
C-H,CC(C)(C)C=[C]S + [H] (hydrogen atom),434.6
C-H,[CH2]C(C)(C)C=CS + [H] (hydrogen atom),427.8
C-C,C[C](C)C (tert-butyl radical) + [CH]=CS,409.5
C-S,[CH]=CC(C)(C)C + [SH] (sulfanyl radical),359.8
S-H,CC(C)(C)C=C[S] + [H] (hydrogen atom),332.4
C-C,[CH3] (methyl radical) + C[C](C)C=CS,297.2

**CC(CN)CCC1CC1**

bond,radicals formed,bond dissociation enthalpy (kJ/mol)
C-H,CC(CN)CCC1[CH]C1 + [H] (hydrogen atom),454.9
C-H,CC(CN)CC[C]1CC1 + [H] (hydrogen atom),443.0
C-H,[CH2]C(CN)CCC1CC1 + [H] (hydrogen atom),423.3
N-H,CC(C[NH])CCC1CC1 + [H] (hydrogen atom),413.9
C-H,CC([CH]CC1CC1)CN + [H] (hydrogen atom),412.9
C-C,[CH2]CC(C)CN + [CH]1CC1,409.5
C-H,C[C](CN)CCC1CC1 + [H] (hydrogen atom),403.9
C-H,CC(CN)C[CH]C1CC1 + [H] (hydrogen atom),403.9
C-H,CC([CH]N)CCC1CC1 + [H] (hydrogen atom),386.1
C-C,[CH3] (methyl radical) + NC[CH]CCC1CC1,369.0
C-C,C[CH]CN + [CH2]CC1CC1,366.5
C-C,[CH2]C(C)CN + [CH2]C1CC1,358.6
C-N,[CH2]C(C)CCC1CC1 + [NH2] (amino radical),357.3
C-C,C[CH]CCC1CC1 + [CH2]N,335.2

**CSCC=CC(C)(C)C**

bond,radicals formed,bond dissociation enthalpy (kJ/mol)
C-H,CSC[C]=CC(C)(C)C + [H] (hydrogen atom),457.0
C-H,CSCC=[C]C(C)(C)C + [H] (hydrogen atom),453.5
C-H,[CH2]C(C)(C)C=CCSC + [H] (hydrogen atom),427.6
C-C,[CH]=CCSC + C[C](C)C (tert-butyl radical),412.5
C-C,[CH2]SC + [CH]=CC(C)(C)C,393.8
C-H,[CH2]SCC=CC(C)(C)C + [H] (hydrogen atom),392.7
C-H,CS[CH]C=CC(C)(C)C + [H] (hydrogen atom),346.3
C-S,[CH3] (methyl radical) + CC(C)(C)C=CC[S],313.0
C-C,CSCC=C[C](C)C + [CH3] (methyl radical),305.7
C-S,C[S] + [CH2]C=CC(C)(C)C,251.5